# Enthalpies of homolysis of ClC=Cc1ccncc1, calculated (gas phase, 298.15 K, ±2 kJ/mol)

bond: radicals formed; enthalpy of homolysis (kJ/mol)
- C-Cl: [Cl] + [CH]=Cc1ccncc1; 395
- C-C: [CH]=CCl + [c]1ccncc1; 486
- C-H: Cl[C]=Cc1ccncc1 + [H]; 453
- C-H: ClC=[C]c1ccncc1 + [H]; 440
- C-H: ClC=Cc1[c]cncc1 + [H]; 471
- C-H: ClC=Cc1c[c]ncc1 + [H]; 450